**Isomers (calculated, isolated molecules, 298.15 K)**

C7H12BrNO (±0.8 kJ/mol):

{"isomer": "CC(C)(C)[C@@H]1NC(=O)[C@H]1Br", "relative_enthalpy_kj_per_mol": 0}
{"isomer": "CC(C)(C)[C@@H]1NC(=O)[C@@H]1Br", "relative_enthalpy_kj_per_mol": 14}

C6H8O3 (±0.8 kJ/mol):

{"isomer": "CC(=O)C/C=C\\C(=O)O", "relative_enthalpy_kj_per_mol": 0}
{"isomer": "CC(=O)C/C=C/C(=O)O", "relative_enthalpy_kj_per_mol": 2}

C4H10N2OS (±1.5 kJ/mol):

{"isomer": "NC[C@@H](CS)C(N)=O", "relative_enthalpy_kj_per_mol": 0}
{"isomer": "CCNC(=O)[C@@H](N)S", "relative_enthalpy_kj_per_mol": 14}
{"isomer": "NCCSCC(N)=O", "relative_enthalpy_kj_per_mol": 15}
{"isomer": "CSCC(=O)NCN", "relative_enthalpy_kj_per_mol": 20}
{"isomer": "CSCNC(=O)CN", "relative_enthalpy_kj_per_mol": 29}
{"isomer": "NCCC(=O)SCN", "relative_enthalpy_kj_per_mol": 52}
{"isomer": "CSCN(C=O)CN", "relative_enthalpy_kj_per_mol": 63}
{"isomer": "N=C(CS)OCCN", "relative_enthalpy_kj_per_mol": 98}
{"isomer": "CSCOC(=N)CN", "relative_enthalpy_kj_per_mol": 107}
{"isomer": "N[C@@H]1CN(S)CCO1", "relative_enthalpy_kj_per_mol": 133}
{"isomer": "NN[C@@H]1CCSCO1", "relative_enthalpy_kj_per_mol": 178}
{"isomer": "C[S@@](=O)[C@H]1C[N@]1CN", "relative_enthalpy_kj_per_mol": 263}

C14H16O2 (±3 kJ/mol):

{"isomer": "CC(C)(C)c1cccc2ccc(O)c(O)c12", "relative_enthalpy_kj_per_mol": 0}
{"isomer": "C=CC[C@@H]1C(=O)OC[C@H]1c1ccc(C)cc1", "relative_enthalpy_kj_per_mol": 12}
{"isomer": "O=C1O[C@@H](C2CC2)C[C@@H]1Cc1ccccc1", "relative_enthalpy_kj_per_mol": 34}
{"isomer": "CC(=O)CC1=CCC[C@@H]1Oc1ccccc1", "relative_enthalpy_kj_per_mol": 68}
{"isomer": "CC(=O)Oc1cccc(/C=C/C2CCC2)c1", "relative_enthalpy_kj_per_mol": 93}
{"isomer": "C=C(C)C(=O)/C=C/[C@@H](O)Cc1ccccc1", "relative_enthalpy_kj_per_mol": 104}
{"isomer": "COC(=O)C/C=C/c1cccc(C2CC2)c1", "relative_enthalpy_kj_per_mol": 105}
{"isomer": "C=C(C)/C=C/[C@@H](C=O)c1ccc(OC)cc1", "relative_enthalpy_kj_per_mol": 160}